Isomers, computed (isolated molecules, 298.15 K, ±0.6 kcal/mol):

C8H11NO:

{"isomer": "C#C[C@H](C=O)/C=C/N(C)C", "enthalpy_above_the_lowest_of_these_kcal_per_mol": 76.5}
{"isomer": "C=C/C=C(\\N)C(=O)C1CC1", "enthalpy_above_the_lowest_of_these_kcal_per_mol": 42.0}
{"isomer": "C=CC[C@H]1C(=O)N[C@@H]1C=C", "enthalpy_above_the_lowest_of_these_kcal_per_mol": 39.5}
{"isomer": "CC(=O)C[C@H]1C[C@@H]1CC#N", "enthalpy_above_the_lowest_of_these_kcal_per_mol": 29.2}
{"isomer": "CCc1c(N)cccc1O", "enthalpy_above_the_lowest_of_these_kcal_per_mol": 0.0}

C13H11ClO2:

{"isomer": "CC#C/C(O)=C/C(=O)Cc1ccc(Cl)cc1", "enthalpy_above_the_lowest_of_these_kcal_per_mol": 14.3}
{"isomer": "CC#CC(=O)CCC(=O)c1ccc(Cl)cc1", "enthalpy_above_the_lowest_of_these_kcal_per_mol": 14.2}
{"isomer": "Clc1ccc(CO/C=C\\c2ccco2)cc1", "enthalpy_above_the_lowest_of_these_kcal_per_mol": 11.4}
{"isomer": "C=C/C=C(/C(C)=O)C(=O)c1ccc(Cl)cc1", "enthalpy_above_the_lowest_of_these_kcal_per_mol": 0.0}